## Computed acidities (gas phase, 298.15 K, ±1.9 kJ/mol)

### FC(F)C1CCCCN1

ion formed: atom, deprotonation enthalpy (kJ/mol)
FC(F)C1CCCC[N-]1: N, 1591.6

### propanal (CCC=O)

C[CH-]C=O: C, 1534.7

### C=CCC(=O)CC=C

C=C[CH-]C(=O)CC=C: C, 1461.0

### C#CCNCCl

[C-]#CCNCCl: C, 1555.9

### C#CCOCNC(C)=O

C#CCOC[N-]C(C)=O: N, 1475.1
[C-]#CCOCNC(C)=O: C, 1528.5
C#CCOCNC([CH2-])=O: C, 1537.1